# Calculated conformers (gas phase, atoms numbered as in the SMILES, hydrogens last, ±0.4 kJ/mol)

## CCO[C@]12CCCN[C@@H]1CCNC2

| conformer | shape | relative energy (kJ/mol) |
| --- | --- | --- |
| 1 | C1-C2-O3-C4 171°; C2-O3-C4-C5 -78°; O3 on C4 axial; C13 on C4 equatorial; C10 on C9 equatorial; O3 on C4 axial; C5 on C4 equatorial; N8 on C9 equatorial | 0.0 |
| 2 | C1-C2-O3-C4 72°; C2-O3-C4-C5 -92°; O3 on C4 axial; C13 on C4 equatorial; C10 on C9 equatorial; O3 on C4 axial; C5 on C4 equatorial; N8 on C9 equatorial | 11.2 |
| 3 | C1-C2-O3-C4 167°; C2-O3-C4-C5 -73° | 12.4 |
| 4 | C1-C2-O3-C4 171°; C2-O3-C4-C5 -79° | 13.6 |
| 5 | C1-C2-O3-C4 164°; C2-O3-C4-C5 -71° | 25.7 |

## CCO[C@]12CCCO[C@H](O)C[C@H]1N(C)[C@H](Cl)C2

| conformer | shape | relative energy (kJ/mol) |
| --- | --- | --- |
| 1 | C1-C2-O3-C4 -172°; C2-O3-C4-C5 -55°; O8-C9-O10-H30 47° | 0.0 |
| 2 | C1-C2-O3-C4 157°; C2-O3-C4-C5 180°; O8-C9-O10-H30 40° | 0.7 |
| 3 | C1-C2-O3-C4 -173°; C2-O3-C4-C5 72°; O8-C9-O10-H30 -50° | 3.4 |
| 4 | C1-C2-O3-C4 -170°; C2-O3-C4-C5 -56°; O8-C9-O10-H30 -53° | 6.0 |
| 5 | C1-C2-O3-C4 160°; C2-O3-C4-C5 179°; O8-C9-O10-H30 -50° | 8.3 |

## CCO[C@]12CCCO[C@H](O)C[C@@H]1N(C)[C@H](Cl)C2

| conformer | shape | relative energy (kJ/mol) |
| --- | --- | --- |
| 1 | C1-C2-O3-C4 164°; C2-O3-C4-C5 -70°; O8-C9-O10-H30 58° | 0.0 |
| 2 | C1-C2-O3-C4 -173°; C2-O3-C4-C5 -169°; O8-C9-O10-H30 58° | 0.9 |
| 3 | C1-C2-O3-C4 173°; C2-O3-C4-C5 -178°; O8-C9-O10-H30 63° | 6.9 |
| 4 | C1-C2-O3-C4 -175°; C2-O3-C4-C5 -168°; O8-C9-O10-H30 -82° | 10.0 |

## CCO[C@]12CCCO[C@H](O)C[C@@H]1N(C)[C@@H](Cl)C2

| conformer | shape | relative energy (kJ/mol) |
| --- | --- | --- |
| 1 | C1-C2-O3-C4 -179°; C2-O3-C4-C5 -60°; O8-C9-O10-H30 -58° | 0.0 |
| 2 | C1-C2-O3-C4 -170°; C2-O3-C4-C5 -53°; O8-C9-O10-H30 63° | 0.1 |
| 3 | C1-C2-O3-C4 -159°; C2-O3-C4-C5 -167°; O8-C9-O10-H30 43° | 0.7 |

## CCO[C@]12CCCO[C@@]1([C@](O)(c1[nH]cc(Cl)c1Cl)S(C)(=O)=O)N2

| conformer | shape | relative energy (kJ/mol) |
| --- | --- | --- |
| 1 | C1-C2-O3-C4 -178°; C2-O3-C4-C5 -69°; O8-C9-C10-O11 -177°; C9-C10-O11-H35 39°; C9-C10-C12-N13 -45°; hydrogen bond O11-H···O3 1.73 Å; hydrogen bond N13-H···O8 2.06 Å | 0.0 |
| 2 | C1-C2-O3-C4 -173°; C2-O3-C4-C5 -83°; O8-C9-C10-O11 -172°; C9-C10-O11-H35 30°; C9-C10-C12-N13 -178°; hydrogen bond O11-H···O3 1.74 Å; hydrogen bond N13-H···O21 2.22 Å | 1.8 |
| 3 | C1-C2-O3-C4 -168°; C2-O3-C4-C5 -67°; O8-C9-C10-O11 -177°; C9-C10-O11-H35 40°; C9-C10-C12-N13 -174°; hydrogen bond O11-H···O3 1.75 Å; hydrogen bond N13-H···O21 2.17 Å | 3.9 |
| 4 | C1-C2-O3-C4 -178°; C2-O3-C4-C5 -71°; O8-C9-C10-O11 176°; C9-C10-O11-H35 -176°; C9-C10-C12-N13 -85°; hydrogen bond N13-H···O22 2.03 Å | 14.8 |
| 5 | C1-C2-O3-C4 -178°; C2-O3-C4-C5 -82°; O8-C9-C10-O11 179°; C9-C10-O11-H35 34°; C9-C10-C12-N13 115°; hydrogen bond O11-H···O3 1.78 Å | 16.6 |

## CCO[C@]12CCCO[C@@]1([C@@](O)(c1[nH]cc(Cl)c1Cl)S(C)(=O)=O)N2

| conformer | shape | relative energy (kJ/mol) |
| --- | --- | --- |
| 1 | C1-C2-O3-C4 -176°; C2-O3-C4-C5 -66°; O8-C9-C10-O11 170°; C9-C10-O11-H35 54°; C9-C10-C12-N13 65°; hydrogen bond O11-H···O3 1.84 Å; hydrogen bond N13-H···O22 2.17 Å | 0.0 |
| 2 | C1-C2-O3-C4 162°; C2-O3-C4-C5 67°; O8-C9-C10-O11 160°; C9-C10-O11-H35 -168°; C9-C10-C12-N13 38°; hydrogen bond O11-H···O21 2.16 Å; hydrogen bond N13-H···O8 2.17 Å; hydrogen bond N23-H···O11 2.19 Å | 2.8 |
| 3 | C1-C2-O3-C4 -100°; C2-O3-C4-C5 47°; O8-C9-C10-O11 25°; C9-C10-O11-H35 -26°; C9-C10-C12-N13 48°; hydrogen bond O11-H···O8 1.80 Å; hydrogen bond N13-H···O3 1.83 Å | 7.5 |
| 4 | C1-C2-O3-C4 178°; C2-O3-C4-C5 -76°; O8-C9-C10-O11 -80°; C9-C10-O11-H35 -80°; C9-C10-C12-N13 -128°; hydrogen bond O11-H···O21 2.19 Å; hydrogen bond N23-H···O22 1.94 Å | 10.4 |
| 5 | C1-C2-O3-C4 177°; C2-O3-C4-C5 52°; O8-C9-C10-O11 -179°; C9-C10-O11-H35 32°; C9-C10-C12-N13 61°; hydrogen bond O11-H···O3 1.79 Å; hydrogen bond N13-H···O22 2.29 Å | 14.2 |